**Geometry, computed (isolated molecules, Å, at the energy minimum)**

O=C(NCO)c1c(CCO)cncc1C(F)F, C10H12F2N2O3:

29
O=C(NCO)c1c(CCO)cncc1C(F)F
O 2.072 1.022 -1.527
C 1.254 1.025 -0.623
N 0.706 2.163 -0.131
C -0.452 2.271 0.734
O -1.619 2.578 0.031
C 0.864 -0.274 0.032
C 0.014 -1.165 -0.618
C -0.648 -0.849 -1.934
C -2.162 -0.880 -1.856
O -2.579 0.113 -0.921
C -0.205 -2.397 -0.001
N 0.333 -2.777 1.157
C 1.145 -1.910 1.762
C 1.441 -0.655 1.244
C 2.359 0.276 1.981
F 1.635 1.091 2.804
F 3.208 -0.419 2.775
H 0.973 2.992 -0.641
H -0.280 3.085 1.432
H -0.541 1.341 1.294
H -1.932 1.770 -0.399
H -0.328 0.126 -2.297
H -0.334 -1.577 -2.685
H -2.583 -0.672 -2.842
H -2.510 -1.862 -1.530
H -3.523 0.034 -0.778
H -0.849 -3.127 -0.479
H 1.591 -2.232 2.693
H 2.949 0.911 1.322

Rotational constants (GHz): 0.608, 0.406, 0.315

O=C(NCO)c1nnns1, C3H4N4O2S:

14
O=C(NCO)c1nnns1
O 0.342 1.433 0.886
C 0.248 0.340 0.351
N -0.912 -0.226 -0.023
C -2.137 0.531 0.142
O -2.187 1.665 -0.676
C 1.463 -0.476 0.067
N 1.443 -1.630 -0.549
N 2.693 -2.137 -0.673
N 3.628 -1.414 -0.177
S 3.027 -0.007 0.498
H -0.876 -1.064 -0.579
H -2.220 0.804 1.193
H -2.966 -0.110 -0.140
H -1.546 2.290 -0.322

Rotational constants (GHz): 3.260, 0.648, 0.563